Electron affinities of radicals (calculated, gas phase, 298.15 K, from a machine-learned potential, ±2 kJ/mol)

| radical | anion | electron affinity (kJ/mol) |
| --- | --- | --- |
| FC(F)C1CC2OCCCC2C[N]1 | FC(F)C1CC2OCCCC2C[N-]1 | 137 |